# Bonds broken and formed (computed, gas phase, 298.15 K, bond dissociation enthalpies in kcal/mol, machine-learned potential, ±0.5 kcal/mol)

OCCC=C=CCC1CCC1 + C -> CCCO + C=C=CCC1CCC1; broken C-C in OCCC=C=CCC1CCC1 80.3, C-H in C 104.7; formed C-C in CCCO 89.7, C-H in C=C=CCC1CCC1 89.9; ΔH 185.0 - 179.6 = 5.4 kcal/mol

SC=C=CCC1CC1 + ClCl -> ClC1CC1 + SC=C=CCCl; broken C-C in SC=C=CCC1CC1 85.6, Cl-Cl in ClCl 57.8; formed C-Cl in ClC1CC1 91.7, C-Cl in SC=C=CCCl 70.3; ΔH 143.4 - 162.0 = -18.6 kcal/mol

SCC=C=CC1CO1 + S -> SCS + C=C=CC1CO1; broken C-C in SCC=C=CC1CO1 71.5, S-H in S 90.9; formed C-S in SCS 67.4, C-H in C=C=CC1CO1 89.3; ΔH 162.4 - 156.7 = 5.7 kcal/mol